## Geometry, computed (gas phase, Å, at the energy minimum)

### CP(C)[C@@H]1CN1c1ccc(N)cc1, C10H15N2P

Rotational constants (GHz): 1.878, 0.334, 0.300

28
CP(C)[C@@H]1CN1c1ccc(N)cc1 C10H15N2P
C -1.486 0.742 2.827
P -2.168 -0.888 2.322
C -0.952 -1.975 3.162
C -1.495 -0.914 0.619
C -0.817 -2.090 0.009
N -0.045 -0.920 0.405
C 0.469 -0.096 -0.627
C 1.275 -0.631 -1.629
C 1.842 0.189 -2.595
C 1.615 1.565 -2.586
N 2.237 2.400 -3.526
C 0.810 2.099 -1.580
C 0.244 1.279 -0.613
H -1.999 1.537 2.286
H -1.662 0.896 3.891
H -0.416 0.797 2.625
H -1.035 -1.809 4.236
H -1.182 -3.021 2.969
H 0.065 -1.753 2.838
H -2.058 -0.307 -0.085
H -0.965 -2.247 -1.053
H -0.641 -2.982 0.595
H 1.464 -1.696 -1.647
H 2.470 -0.243 -3.363
H 2.447 1.939 -4.396
H 1.735 3.257 -3.697
H 0.627 3.166 -1.552
H -0.375 1.709 0.164

### COC(=O)NC(=O)NCc1ccccc1, C10H12N2O3

Rotational constants (GHz): 1.185, 0.278, 0.260

27
COC(=O)NC(=O)NCc1ccccc1 C10H12N2O3
C 0.043 4.979 0.842
O 0.845 3.867 1.259
C 0.236 2.680 1.145
O -0.890 2.530 0.724
N 1.076 1.691 1.571
C 0.850 0.301 1.599
O 1.753 -0.426 1.971
N -0.376 -0.098 1.219
C -0.691 -1.511 1.101
C -0.433 -2.054 -0.281
C -1.488 -2.324 -1.148
C -1.246 -2.797 -2.434
C 0.060 -3.001 -2.863
C 1.121 -2.735 -2.000
C 0.877 -2.266 -0.716
H -0.856 5.043 1.448
H 0.668 5.852 0.988
H -0.232 4.874 -0.204
H 1.996 1.958 1.879
H -0.995 0.607 0.845
H -0.085 -2.037 1.835
H -1.740 -1.642 1.363
H -2.506 -2.166 -0.815
H -2.073 -3.004 -3.098
H 0.252 -3.366 -3.862
H 2.137 -2.898 -2.329
H 1.697 -2.058 -0.041